## Calculated vibrations of NC[N@]1C[C@H]1[N+](=O)[O-], C3H7N3O2 (gas phase, harmonic)

Frequencies (harmonic, cm-1): 50, 105, 142, 223, 299, 340, 390, 467, 510, 682, 728, 824, 870, 901, 926, 946, 1022, 1052, 1120, 1125, 1159, 1187, 1238, 1277, 1374, 1397, 1406, 1414, 1492, 1514, 1621, 1676, 3000, 3109, 3119, 3201, 3235, 3516, 3603
Zero-point energy: 3.240 eV
Entropy at 298.15 K (vibrations below 60 cm^-1 counted as 60): 368.1 J/(mol K)
Rotational constants (GHz): 3.752, 1.372, 1.174